# Reaction enthalpies from bond strengths, computed (isolated molecules, 298.15 K, bond dissociation enthalpies in kJ/mol, from a machine-learned potential, ±2 kJ/mol)

C#CCC=Cc1cccc(OC)c1 + OO -> C#CO + COc1cccc(C=CCO)c1; broken C-C in C#CCC=Cc1cccc(OC)c1 441.3, O-O in OO 209.5; formed C-O in C#CO 512.3, C-O in COc1cccc(C=CCO)c1 313.4; ΔH 650.8 - 825.7 = -174.9 kJ/mol

O=C(O)N1CCCCC1=O + N -> NO + O=CN1CCCCC1=O; broken O-C in O=C(O)N1CCCCC1=O 474.2, N-H in N 448.6; formed O-N in NO 265.9, C-H in O=CN1CCCCC1=O 406.3; ΔH 922.8 - 672.2 = 250.6 kJ/mol